# Electron affinities of radicals (calculated, isolated molecules, 298.15 K, ±0.6 kcal/mol)

radical: anion; electron affinity (kcal/mol)
C1=C(C2CC2)[N]C(C2CC2)=C1: c1cc(C2CC2)[n-]c1C1CC1; 42.0
C1=C[N]C=C1: c1cc[n-]c1; 49.5
C1=C(c2ccccc2)[N]C(C2CCC2)=C1: c1ccc(-c2ccc(C3CCC3)[n-]2)cc1; 52.4
C1=C[N]C(c2ccccc2)=C1: c1ccc(-c2ccc[n-]2)cc1; 53.0
C1=C(Cc2ccccc2)[N]C(c2cccs2)=C1: c1ccc(Cc2ccc(-c3cccs3)[n-]2)cc1; 52.9
C1=C(Cc2ccccc2)[N]C(C2CC2)=C1: c1ccc(Cc2ccc(C3CC3)[n-]2)cc1; 48.9
C1=C[N]C(Oc2ccccc2)=C1: c1ccc(Oc2ccc[n-]2)cc1; 50.9
C1=C(c2ccco2)[N]C(c2cccs2)=C1: c1coc(-c2ccc(-c3cccs3)[n-]2)c1; 53.3